## (SnO)7 clusters (machine-learned potential, ±0.05 eV), calculated

isomer  shape    neighbours per atom  relative energy (eV)
A       compact  3.0                  0.0
B       compact  2.9                  0.6
C       compact  3.0                  0.8
D       compact  2.9                  0.9
E       compact  2.9                  0.9
F       compact  2.9                  0.9
G       compact  3.0                  1.0
H       compact  3.0                  1.0

Isomer A (Å):
atom,x,y,z
Sn,2.020,1.535,1.019
O,1.309,-1.090,-2.524
Sn,-0.763,-1.269,-2.821
O,1.249,-2.748,0.003
Sn,-0.829,-3.042,-0.113
Sn,1.804,-3.064,-1.999
O,-0.294,-3.209,-2.145
O,2.934,-0.077,-0.022
O,-1.141,-1.068,-0.764
Sn,2.243,-1.545,1.360
O,0.729,-0.059,1.573
O,0.776,1.436,-0.701
Sn,-0.886,0.642,0.371
Sn,2.311,0.621,-1.936

Neighbours:
O: 7 with 3 Sn
Sn: 7 with 3 O

Isomer B (Å):
O (-2.47, 0.28, -0.26); O (-1.40, -2.15, -0.60); Sn (3.47, -1.19, 0.28); Sn (-2.32, -1.26, 1.14); Sn (0.43, -2.58, 0.26); Sn (-2.04, -0.80, -2.06); O (0.48, 1.42, 0.24); O (-0.56, 0.68, -2.10); Sn (0.81, 0.60, 2.17); Sn (-1.35, 2.00, -0.59); O (2.63, -0.20, 1.70); O (1.66, -1.23, -0.80); Sn (1.42, 0.75, -1.52); O (-0.28, -1.12, 1.59)

Neighbours:
O: 6 with 3 Sn, 1 with 2 Sn
Sn: 6 with 3 O, 1 with 2 O

Isomer C (Å):
14
Sn7O7
O      -0.894      0.580      2.285
O       0.307     -2.342     -1.283
Sn      1.150      0.781      1.231
Sn     -2.134      1.406      0.847
O      -1.967     -0.643      0.184
Sn      1.345     -2.942      0.320
Sn     -1.305     -1.397      2.065
O      -0.447      0.000     -2.509
O       0.703     -1.418      1.407
O       1.701      0.411     -0.964
Sn      1.436     -0.969     -2.481
O      -0.305      1.877      0.052
Sn      0.416      1.853     -1.850
Sn     -1.685     -1.466     -1.684

Neighbours:
O: 7 with 3 Sn
Sn: 5 with 3 O, 1 with 4 O, 1 with 2 O